## Tautomers (calculated, gas phase, 298.15 K, machine-learned potential, ±3 kJ/mol)

| tautomer A | tautomer B | ΔH (A to B) (kJ/mol) | ΔG (A to B) (kJ/mol) | B at equilibrium (%) |
| --- | --- | --- | --- | --- |
| NCC1CC(Cc2ccccc2)CCC1C=O | NCC1CC(Cc2ccccc2)CCC1=CO | 32.1 | 33.0 | <1 |
| NCC1CCC(C=O)C(CO)C1 | NCC1CCC(=CO)C(CO)C1 | 27.8 | 32.9 | <1 |